Reaction energies (calculated, isolated molecules, 298.15 K, machine-learned potential, ±2 kJ/mol):

reaction	type	reaction enthalpy (kJ/mol)
O=C1CC1c1ccncc1 + CO ⇌ COC1(O)CC1c1ccncc1	addition of methanol to the carbonyl group	-99
O=C1CC1c1ccncc1 + C#N ⇌ N#CC1(O)CC1c1ccncc1	addition of hydrogen cyanide to the carbonyl group	-111
O=C1CC1c1ccncc1 + O ⇌ OC1(O)CC1c1ccncc1	hydration of the carbonyl group	-79
O=C1CC1c1ccncc1 + ClCl ⇌ O=C1CC1(Cl)c1ccncc1 + Cl	chlorination of a saturated carbon	-108
O=CC1CC1=O + NO ⇌ O=CC1CC1=NO + O	oxime formation	-47
O=CC1CC1=O + [H][H] ⇌ O=CC1CC1O	hydrogenation of the C=O bond	-134
O=CC1CC1=O + O ⇌ O=C1CC1C(O)O	hydration of the carbonyl group	-25
O=CC1CC1=O + O ⇌ O=CC1CC1(O)O	hydration of the carbonyl group	-79